# Computed isomers (isolated molecules, 298.15 K, ±0.02 eV)

## C7H11F3O

isomer	enthalpy above the lowest of these (eV)
CC(=O)CC[C@H](C)C(F)(F)F	0.000
CC(=O)C[C@H](C)CC(F)(F)F	0.029
C[C@H]1CCC[C@@H]1OC(F)(F)F	0.145
C[C@H]1CC[C@H](C(F)(F)F)OC1	0.363
CC[C@H]1CO[C@@H](C(F)(F)F)C1	0.511
FC(F)(F)[C@H]1CCCOCC1	0.597
C/C(=C\OC(F)(F)F)C(C)C	0.743
FC(F)(F)OCCCC1CC1	1.182

## C9H6F2O2

isomer	enthalpy above the lowest of these (eV)
O=C(F)CC(=O)c1ccc(F)cc1	0.000
O=C(C(=O)C(F)F)c1ccccc1	0.845
O=C(CF)C(=O)c1ccc(F)cc1	0.939
FC(F)c1ccc(-c2ccco2)o1	1.458